Calculated bond lengths and angles of N#C[C@]1(C(=O)NC2CCCCCC2)CC[C@H]2COCS[C@H]2C1 (isolated molecules, atoms numbered as in the SMILES, hydrogens last)

| bond | length (Å) |
| --- | --- |
| N1#C2 | 1.158 |
| C2-C3 | 1.467 |
| C3-C4 | 1.542 |
| C4=O5 | 1.220 |
| C4-N6 | 1.345 |
| N6-C7 | 1.460 |
| C7-C8 | 1.528 |
| C8-C9 | 1.529 |
| C9-C10 | 1.529 |
| C10-C11 | 1.525 |
| C11-C12 | 1.528 |
| C12-C13 | 1.529 |
| C3-C14 | 1.539 |
| C14-C15 | 1.525 |
| C15-C16 | 1.531 |
| C16-C17 | 1.526 |
| C17-O18 | 1.418 |
| O18-C19 | 1.400 |
| C19-S20 | 1.811 |
| S20-C21 | 1.816 |
| C21-C22 | 1.525 |
| C22-C3 | 1.544 |
| C13-C7 | 1.530 |
| C21-C16 | 1.534 |

| angle | value (degrees) |
| --- | --- |
| N1-C2-C3 | 178.5 |
| C2-C3-C4 | 111.5 |
| C2-C3-C14 | 109.5 |
| C2-C3-C22 | 109.4 |
| C4-C3-C14 | 108.7 |
| C4-C3-C22 | 107.6 |
| C14-C3-C22 | 110.0 |
| C3-C4-O5 | 118.7 |
| C3-C4-N6 | 117.5 |
| O5-C4-N6 | 123.8 |
| C4-N6-C7 | 121.8 |
| N6-C7-C8 | 107.4 |
| N6-C7-C13 | 110.8 |
| C8-C7-C13 | 115.2 |